## Calculated bonds broken and formed (isolated molecules, 298.15 K, bond dissociation enthalpies in kcal/mol, machine-learned potential, ±0.5 kcal/mol)

CC(O)=Cc1cccs1 + hydrogen peroxide (OO) → methanol (CO) + OC(O)=Cc1cccs1; broken C-C in CC(O)=Cc1cccs1 104.0, O-O in hydrogen peroxide (OO) 50.1; formed C-O in methanol (CO) 91.8, C-O in OC(O)=Cc1cccs1 113.8; ΔH 154.1 - 205.6 = -51.5 kcal/mol

CC=C(O)CCCO + hydrogen ([H][H]) → C=C(O)CCCO + methane (C); broken C-C in CC=C(O)CCCO 103.5, H-H in hydrogen ([H][H]) 104.1; formed C-H in C=C(O)CCCO 113.9, C-H in methane (C) 104.7; ΔH 207.6 - 218.6 = -11.0 kcal/mol